**Conformers of C#C/C=C/[C@@H](C=O)C(=O)O (computed, isolated molecules, atoms numbered as in the SMILES, hydrogens last, ±0.1 kcal/mol)**

conformer,shape,relative energy (kcal/mol)
1,C3-C4-C5-C6 111°; C4-C5-C6-O7 -113°; C4-C5-C8-O9 -59°; C5-C8-O10-H16 180°,0.00
2,C3-C4-C5-C6 117°; C4-C5-C6-O7 1°; C4-C5-C8-O9 -13°; C5-C8-O10-H16 178°,0.58
3,C3-C4-C5-C6 132°; C4-C5-C6-O7 -8°; C4-C5-C8-O9 -99°; C5-C8-O10-H16 -177°,0.80
4,C3-C4-C5-C6 37°; C4-C5-C6-O7 -103°; C4-C5-C8-O9 13°; C5-C8-O10-H16 -179°,0.90
5,C3-C4-C5-C6 18°; C4-C5-C6-O7 -104°; C4-C5-C8-O9 -122°; C5-C8-O10-H16 179°,1.07